Heats of reaction (computed, isolated molecules, 298.15 K, from a machine-learned potential, ±3 kJ/mol):

| reaction | type | reaction enthalpy (kJ/mol) | ΔG (kJ/mol) | log10 K |
| --- | --- | --- | --- | --- |
| CC(=O)Oc1cc(C(N)=O)no1 + ClCl ⇌ NC(=O)c1cc(OC(=O)CCl)on1 + Cl | chlorination of a saturated carbon | -90 | -87 | 15.2 |
| CC(=O)Oc1cc(C)on1 + O ⇌ CC(=O)O + Cc1cc(O)no1 | hydrolysis of the C(=O)-O bond | -22 | -27 | 4.7 |